Computed geometry (isolated molecules, Å, at the energy minimum)

26
C10H8F3NO4
N 3.232 0.275 0.897
H -2.591 -1.597 -1.639
C 1.138 1.456 0.882
H 2.986 2.111 0.007
H 0.587 2.335 0.577
C -1.882 -0.836 -1.950
H -1.154 -0.105 2.836
H -1.222 1.542 2.177
C 2.484 1.329 0.561
O -0.614 -1.236 -1.441
C -1.811 0.011 0.844
F 0.473 -1.314 -3.380
C 0.436 -0.786 -2.154
H 0.853 -1.494 2.494
O -1.810 0.905 -0.197
O -2.451 -1.000 0.831
O -3.098 1.212 -1.994
F 1.538 -1.116 -1.519
F 0.404 0.542 -2.311
C 2.625 -0.700 1.576
H -1.874 -0.765 -3.035
C 1.285 -0.669 1.943
C 0.518 0.436 1.595
C -0.943 0.511 1.966
C -2.349 0.501 -1.407
H 3.241 -1.549 1.842

Structure: O=C(COC(F)(F)F)OC(=O)Cc1ccncc1

29
C11H13NO4
O -1.062 0.235 -2.711
H 1.451 -0.006 -4.326
C 0.122 -1.668 2.154
C 0.539 1.605 0.668
C 0.880 -0.713 -3.723
H -2.970 -2.992 2.584
H 1.591 -1.405 -3.273
O 1.890 3.402 -0.161
C -2.555 -1.051 1.772
H 1.871 1.018 -1.869
H -3.595 -0.802 1.617
C 0.952 0.556 -1.499
H 1.252 -0.322 -0.914
H 0.182 -1.247 -4.360
C 0.133 0.044 -2.665
O 2.614 2.355 1.671
H 1.157 3.217 -0.775
C -1.579 -0.121 1.415
C -0.859 -2.581 2.503
H -0.814 1.270 -0.850
H -0.257 2.150 1.184
H -1.888 0.827 1.002
H 1.171 -1.879 2.302
C 1.810 2.465 0.797
H -0.572 -3.533 2.928
C -0.238 -0.434 1.612
O 0.814 0.394 1.323
N 0.165 1.495 -0.719
C -2.206 -2.279 2.313

Structure: CC(=O)CN[C@@H](Oc1ccccc1)C(=O)O

33
C15H15ClFN
C -0.939 -0.124 -1.594
H -1.601 0.861 0.675
C -0.068 -2.009 -2.761
C 1.747 3.319 0.462
C 0.104 0.155 1.774
C -2.184 -0.897 1.714
F 0.284 -2.603 -3.914
H -1.338 0.882 -1.603
H -2.423 -0.345 2.624
C -1.150 -0.104 0.922
H 0.589 -0.797 2.001
H -0.146 -2.622 0.542
C 2.794 2.790 -0.281
C 3.000 1.419 -0.351
H -1.742 -1.853 2.027
N -3.409 -1.043 0.937
H -4.111 -1.537 1.471
C -0.791 -0.786 -0.378
H 1.607 4.388 0.509
H 3.820 1.027 -0.933
Cl 3.859 3.858 -1.133
H 0.080 2.863 1.720
H -0.687 -0.216 -3.742
C -0.273 -2.083 -0.388
H -3.228 -1.595 0.108
C 2.138 0.570 0.334
C 1.077 1.071 1.086
C -0.578 -0.726 -2.796
H -0.203 0.594 2.726
H 2.291 -0.500 0.274
C 0.092 -2.705 -1.576
C 0.896 2.453 1.139
H 0.493 -3.708 -1.594

Structure: NC[C@@H](Cc1ccc(Cl)cc1)c1ccc(F)cc1